## Acidities (calculated, isolated molecules, 298.15 K, machine-learned potential, ±2 kJ/mol)

### CC(=O)NCC(O)CCN

| ion formed | atom | deprotonation enthalpy (kJ/mol) |
| --- | --- | --- |
| CC(=O)[N-]CC(O)CCN | N | 1467 |
| CC(=O)NCC([O-])CCN | O | 1501 |
| [CH2-]C(=O)NCC(O)CCN | C | 1531 |

### OCc1nc2ccc(S)cc2[nH]1

| ion formed | atom | deprotonation enthalpy (kJ/mol) |
| --- | --- | --- |
| OCc1nc2ccc(S)cc2[n-]1 | N | 1379 |
| OCc1nc2ccc([S-])cc2[nH]1 | S | 1412 |
| [O-]Cc1nc2ccc(S)cc2[nH]1 | O | 1471 |

### CN(C)CC(=O)N(C)CN

| ion formed | atom | deprotonation enthalpy (kJ/mol) |
| --- | --- | --- |
| CN(C)[CH-]C(=O)N(C)CN | C | 1559 |
| CN(C)CC(=O)N(C)C[NH-] | N | 1588 |